Geometry and vibrations of CC(=O)O/C=C/C=N\[C@H]1CO1, C7H9NO3, computed (gas phase, Å, at the energy minimum):

20
CC(=O)O/C=C/C=N\[C@H]1CO1
C 4.2423 0.5456 0.0443
C 3.0633 0.4652 -0.8707
O 3.0851 0.4822 -2.0681
O 1.9087 0.3712 -0.1389
C 0.7351 0.2904 -0.8399
C -0.4253 0.1813 -0.1881
C -1.6459 0.1088 -0.9820
N -2.8642 0.0220 -0.6082
C -3.2359 -0.0508 0.7540
C -3.5310 -1.3347 1.3768
O -2.3628 -0.5878 1.7565
H 5.1534 0.5380 -0.5419
H 4.2270 -0.2913 0.7385
H 4.1812 1.4611 0.6294
H 0.8361 0.3184 -1.9154
H -0.4600 0.1465 0.8883
H -1.4937 0.1542 -2.0593
H -3.7936 0.8205 1.0767
H -3.3241 -2.2329 0.8094
H -4.2958 -1.4078 2.1386

Vibrational wavenumbers, cm⁻¹: 33, 44, 71, 81, 93, 143, 181, 229, 298, 317, 378, 463, 498, 568, 596, 649, 731, 795, 851, 868, 915, 956, 973, 991, 1013, 1072, 1080, 1116, 1150, 1165, 1166, 1175, 1250, 1279, 1296, 1326, 1404, 1411, 1447, 1480, 1486, 1527, 1679, 1709, 1827, 3068, 3100, 3115, 3143, 3150, 3187, 3213, 3214, 3244
Zero-point energy: 97.5 kcal/mol
Entropy at 298.15 K (vibrations below 60 cm^-1 counted as 60): 451.5 J/(mol K)
Rotational constants (GHz): 3.390, 0.394, 0.361